## Enthalpies of homolysis (computed, isolated molecules, 298.15 K, from a machine-learned potential, ±0.5 kcal/mol)

### COc1ccc(C2CC2)o1

{"bond": "C-O", "radicals_formed": "[CH3] + [O]c1ccc(C2CC2)o1", "enthalpy_of_homolysis_kcal_per_mol": 41.2}
{"bond": "C-O", "radicals_formed": "C[O] + [c]1ccc(C2CC2)o1", "enthalpy_of_homolysis_kcal_per_mol": 108.4}
{"bond": "C-C", "radicals_formed": "COc1cc[c]o1 + [CH]1CC1", "enthalpy_of_homolysis_kcal_per_mol": 122.1}
{"bond": "C-H", "radicals_formed": "[CH2]Oc1ccc(C2CC2)o1 + [H]", "enthalpy_of_homolysis_kcal_per_mol": 98.8}
{"bond": "C-H", "radicals_formed": "COc1[c]cc(C2CC2)o1 + [H]", "enthalpy_of_homolysis_kcal_per_mol": 120.6}
{"bond": "C-H", "radicals_formed": "COc1c[c]c(C2CC2)o1 + [H]", "enthalpy_of_homolysis_kcal_per_mol": 119.4}
{"bond": "C-H", "radicals_formed": "COc1ccc([C]2CC2)o1 + [H]", "enthalpy_of_homolysis_kcal_per_mol": 95.0}
{"bond": "C-H", "radicals_formed": "COc1ccc(C2[CH]C2)o1 + [H]", "enthalpy_of_homolysis_kcal_per_mol": 109.2}

### CC(C)N1CCOC(N(C)C)C1

{"bond": "C-C", "radicals_formed": "[CH3] + C[CH]N1CCOC(N(C)C)C1", "enthalpy_of_homolysis_kcal_per_mol": 81.3}
{"bond": "C-N", "radicals_formed": "C[CH]C + CN(C)C1C[N]CCO1", "enthalpy_of_homolysis_kcal_per_mol": 78.3}
{"bond": "C-N", "radicals_formed": "CC(C)N1C[CH]OCC1 + C[N]C", "enthalpy_of_homolysis_kcal_per_mol": 81.5}
{"bond": "C-N", "radicals_formed": "C[N]C1CN(C(C)C)CCO1 + [CH3]", "enthalpy_of_homolysis_kcal_per_mol": 79.4}
{"bond": "C-H", "radicals_formed": "[CH2]C(C)N1CCOC(N(C)C)C1 + [H]", "enthalpy_of_homolysis_kcal_per_mol": 101.3}
{"bond": "C-H", "radicals_formed": "C[C](C)N1CCOC(N(C)C)C1 + [H]", "enthalpy_of_homolysis_kcal_per_mol": 92.1}
{"bond": "C-H", "radicals_formed": "CC(C)N1[CH]COC(N(C)C)C1 + [H]", "enthalpy_of_homolysis_kcal_per_mol": 92.0}
{"bond": "C-H", "radicals_formed": "CC(C)N1C[CH]OC(N(C)C)C1 + [H]", "enthalpy_of_homolysis_kcal_per_mol": 96.7}
{"bond": "C-H", "radicals_formed": "CC(C)N1CCO[C](N(C)C)C1 + [H]", "enthalpy_of_homolysis_kcal_per_mol": 94.3}
{"bond": "C-H", "radicals_formed": "[CH2]N(C)C1CN(C(C)C)CCO1 + [H]", "enthalpy_of_homolysis_kcal_per_mol": 93.7}
{"bond": "C-H", "radicals_formed": "CC(C)N1[CH]C(N(C)C)OCC1 + [H]", "enthalpy_of_homolysis_kcal_per_mol": 90.6}